## Geometry, computed (gas phase, Å, at the energy minimum)

49
C14H26BrN5O3
H -3.04 -0.38 -0.38
C -3.06 -1.01 1.68
C 0.79 0.93 -1.63
N 1.23 0.08 -3.84
H 2.13 -0.17 -3.45
C 2.17 1.57 -1.40
H 0.42 3.61 -0.16
C -0.82 -2.57 0.91
H 2.29 1.42 0.74
H -2.63 -2.89 -1.83
C 0.23 1.02 2.10
H -1.02 -1.33 -0.83
H -4.07 -0.66 1.88
H -3.77 -1.95 -0.09
H -1.20 -3.60 -1.51
H -2.45 1.03 1.90
C -0.67 -0.10 1.61
H -1.10 2.62 1.49
H -0.08 -3.27 0.52
C 0.54 2.56 0.10
C -2.94 -1.31 0.19
O 1.16 0.85 2.86
H -0.75 0.11 0.53
C 2.03 2.18 -0.01
O -0.53 1.49 -3.55
H -2.94 -1.93 2.25
H 2.35 2.34 -2.15
C -1.64 -2.03 -0.26
N -0.17 1.71 -0.87
H 3.06 -0.13 -0.81
H 2.69 3.03 0.15
N -2.03 -3.19 -1.08
N 1.30 -1.45 1.25
H 0.83 -0.10 -1.24
C 0.42 0.87 -3.10
H -0.72 2.26 -1.53
H 1.85 -0.87 1.87
H -1.47 -3.14 1.56
O 4.46 1.14 -1.25
H -2.03 0.02 3.28
N 3.19 0.54 -1.56
H 4.99 0.95 -2.03
C -0.05 -1.50 1.70
H 0.46 3.12 2.19
C -2.08 0.05 2.19
C -0.03 2.40 1.53
Br -0.11 -2.10 3.65
H 1.70 -2.38 1.25
H 1.13 0.13 -4.84
SMILES: NC(=O)[C@@H]1N[C@@H](CC(=O)[C@@H]2CCC[C@H](N)C[C@]2(N)Br)C[C@H]1NO

20
C9H8N2O
C 0.07 -2.93 1.34
C 0.22 -0.18 1.72
C 0.30 1.22 1.87
C 0.03 -0.74 0.48
H 0.45 1.63 2.86
C 0.18 2.06 0.80
H -0.51 -0.03 -3.88
H -0.03 -3.93 0.95
O -0.06 -2.06 0.23
H -0.39 2.45 -3.58
C -0.01 1.51 -0.49
H 1.04 -2.81 1.82
H 0.24 3.14 0.90
C -0.37 0.39 -2.89
C -0.30 1.79 -2.72
H -0.72 -2.74 2.07
N -0.13 2.36 -1.55
H 0.32 -0.80 2.60
N -0.27 -0.45 -1.89
C -0.09 0.11 -0.66
SMILES: COc1cccc2nccnc12

12
C4H5N3
N 1.55 -2.23 0.77
N -0.12 1.37 -2.60
C -1.05 -0.07 -0.61
H -2.14 -0.01 -0.61
N -0.57 0.47 0.65
C -0.55 0.74 -1.73
H -0.76 -1.11 -0.79
C 0.86 0.31 0.84
H -1.07 0.03 1.41
H 1.39 0.85 0.05
H 1.15 0.75 1.79
C 1.30 -1.10 0.81
SMILES: N#CCNCC#N

21
C6H11NO3
H 1.67 -0.78 0.79
C 0.07 0.61 1.05
H -1.19 -1.84 0.62
C -0.75 0.28 -1.11
H -1.80 0.32 -0.80
O 0.06 1.07 -0.31
C 0.63 -0.80 1.11
O 0.24 1.51 -2.84
H -0.96 0.61 1.42
H 0.74 -1.14 -1.65
N -0.73 0.87 -2.49
O -1.70 0.59 -3.18
H 0.47 2.61 1.74
H -0.92 -1.73 -1.83
C -0.25 -1.16 -1.19
H 0.94 1.33 2.87
H 1.91 1.64 1.43
H 0.60 -1.15 2.15
C 0.90 1.61 1.82
C -0.18 -1.73 0.22
H 0.26 -2.73 0.19
SMILES: C[C@@H]1CCC[C@H]([N+](=O)[O-])O1

38
C11H21NO4S
H -2.00 -2.21 0.92
H 2.87 -2.22 1.70
H 1.39 1.57 1.06
H 0.97 2.04 -1.05
H 2.30 -0.20 -0.32
O 0.87 -0.42 -2.18
H 0.90 -2.42 -2.69
H -1.80 0.88 -0.72
S -1.82 0.01 1.69
H 2.27 -2.99 -0.58
C -0.68 3.22 -0.30
H 2.45 -1.59 -2.48
H 0.49 1.13 2.59
H 0.58 -2.59 -0.29
C -2.65 -1.34 0.91
H -2.46 2.74 0.29
C -0.71 0.72 -0.72
H -0.85 -1.31 -1.47
O -2.65 1.18 1.55
N 3.12 -1.45 1.09
H -0.38 3.14 0.74
O -1.44 -0.42 3.00
C 1.45 -1.70 -2.07
H -2.93 -1.06 -0.11
C 0.83 -0.56 1.18
C -0.36 0.27 0.71
C -0.49 -0.34 -1.80
H 3.41 -0.69 1.70
H -0.36 2.24 -2.17
C 1.97 -1.03 0.30
C 0.73 0.88 1.57
H 0.58 -1.26 1.97
H -1.07 -0.05 -2.68
C 1.54 -2.18 -0.63
H -3.54 -1.52 1.51
O -2.09 3.31 -0.40
H -0.28 4.16 -0.69
C -0.12 2.06 -1.12
SMILES: CS(=O)(=O)[C@@]12C[C@@H]1[C@@H](N)CCOC[C@@H]2CCO

38
C11H21NO4S
C -0.47 -0.58 -1.83
O 2.31 -1.51 1.80
H -1.36 -0.47 -2.46
H -1.42 -2.10 1.99
H 0.27 4.20 0.99
H -2.81 -1.07 1.65
H 1.89 1.03 1.07
C 0.03 1.74 -2.16
H 3.11 -0.28 -0.55
C 0.82 0.98 0.92
H 2.15 -1.26 -1.69
H -2.70 -3.84 1.26
H 1.77 2.48 -1.14
C -2.27 -1.95 1.32
C 0.68 2.57 -1.07
H 0.27 2.17 -3.13
C -1.79 -1.78 -0.12
C -0.89 -0.57 -0.36
C 0.29 -0.40 0.58
H -1.06 1.76 -2.05
H 0.61 -0.22 2.78
H -0.85 2.17 0.36
O -3.18 -3.03 1.43
H -0.01 -1.54 -2.07
H -2.67 -1.69 -0.75
H -0.95 0.51 2.15
O 0.94 -2.92 0.27
S 1.56 -1.65 0.58
H -1.51 0.32 -0.20
H 3.42 -2.03 -0.69
C 0.07 0.20 1.95
H -1.26 -2.69 -0.41
O 0.50 0.40 -2.16
H 0.48 3.12 2.19
H 0.44 3.62 -1.27
C 0.24 2.25 0.35
N 0.72 3.33 1.23
C 2.66 -1.25 -0.74
SMILES: CS(=O)(=O)[C@@]12C[C@@H]1[C@@H](N)CCOC[C@H]2CCO